**Computed isomers of C16H26N2S (isolated molecules, 298.15 K, from a machine-learned potential, ±0.013 eV)**

{"isomer": "CNc1cccnc1CS[C@H]1CCC[C@H]1C(C)(C)C", "relative_enthalpy_ev": 0.175}
{"isomer": "CNc1cccnc1CS[C@H]1CCC[C@@H]1C(C)(C)C", "relative_enthalpy_ev": 0.000}